Calculated geometry and vibrations (isolated molecules, Å, at the energy minimum)

COC(=O)CNC(=O)CC=O, C6H9NO4:

Frequencies (harmonic, cm-1): 24, 34, 62, 81, 114, 144, 163, 187, 254, 297, 334, 364, 457, 530, 565, 594, 675, 722, 768, 802, 858, 911, 958, 1031, 1046, 1063, 1155, 1186, 1218, 1238, 1251, 1291, 1308, 1356, 1408, 1422, 1436, 1457, 1480, 1497, 1509, 1584, 1747, 1780, 1814, 2953, 3041, 3067, 3087, 3096, 3143, 3150, 3183, 3560
Zero-point energy: 409.4 kJ/mol
Entropy at 298.15 K (vibrations below 60 cm^-1 counted as 60): 458.1 J/(mol K)
Rotational constants (GHz): 2.356, 0.563, 0.522

20
COC(=O)CNC(=O)CC=O C6H9NO4
H -1.8819 1.2239 -0.5965
C -0.2698 -1.5548 0.1156
H 1.4010 3.4385 -2.8831
C 0.2382 1.3312 -0.7596
H -1.1741 0.0712 -1.7263
C -1.0537 0.5348 -0.7504
H -1.3146 -0.2261 1.2219
O 0.3054 -1.8102 -0.9270
O 1.0800 1.2973 0.0966
O 0.2995 2.1014 -1.8526
N -1.0627 -0.4690 0.2751
H -0.7635 -3.3927 1.0611
C -0.5387 -2.0732 2.6777
C -0.1583 -2.5100 1.2910
H 0.8704 -2.8720 1.3150
H 1.5423 3.5901 -1.1089
H -0.2464 -2.7858 3.4670
C 1.4854 2.9002 -1.9468
H 2.3654 2.2629 -1.9455
O -1.1240 -1.0578 2.9758

COC[C@H](N)C(=O)NCCO, C6H14N2O3:

Frequencies (harmonic, cm-1): 35, 45, 85, 88, 107, 128, 182, 214, 231, 255, 293, 320, 362, 397, 457, 503, 524, 628, 653, 678, 772, 812, 900, 920, 967, 987, 1009, 1067, 1101, 1130, 1148, 1154, 1179, 1187, 1207, 1233, 1258, 1263, 1289, 1314, 1327, 1382, 1403, 1417, 1421, 1480, 1482, 1492, 1500, 1510, 1512, 1525, 1581, 1670, 1716, 2970, 2996, 3001, 3050, 3055, 3059, 3070, 3083, 3113, 3144, 3489, 3580, 3590, 3655
Zero-point energy: 570.4 kJ/mol
Entropy at 298.15 K (vibrations below 60 cm^-1 counted as 60): 470.1 J/(mol K)
Rotational constants (GHz): 2.676, 0.464, 0.410

25
COC[C@H](N)C(=O)NCCO C6H14N2O3
O -0.6418 -1.3832 0.2779
C -0.5398 -0.2407 -0.1646
H -4.4241 -1.0910 -1.4283
H -2.1960 -2.2629 -0.2195
H 1.7976 -1.1369 0.7972
N 0.7220 1.8526 -0.5006
H -2.8444 -1.0615 -2.2177
C 3.9927 0.1163 1.4255
N -1.5777 0.5158 -0.5438
H 0.6084 2.2752 0.4143
H -3.2041 -0.0938 0.6239
H 1.2172 0.0115 -1.2978
H 1.4117 0.3269 1.7196
H -1.3354 1.4303 -0.8917
C 0.8288 0.4041 -0.3550
O 3.0394 0.4870 0.4551
C 1.7679 -0.0464 0.7487
C -2.9700 0.1086 -0.4228
H -3.5653 0.9607 -0.7464
H 4.0862 -0.9711 1.4897
C -3.3497 -1.1179 -1.2466
H 4.9450 0.5416 1.1241
O -3.0872 -2.3350 -0.5936
H 3.7199 0.5030 2.4118
H 1.5987 2.2066 -0.8596

O=[N+]([O-])[C@H]1CCCCC[C@@]1(CCO)[N+](=O)[O-], C9H16N2O5:

Frequencies (harmonic, cm-1): 52, 69, 105, 107, 132, 154, 160, 204, 207, 221, 250, 282, 295, 331, 345, 372, 399, 453, 486, 518, 534, 552, 570, 629, 680, 721, 736, 782, 822, 850, 854, 870, 912, 927, 934, 965, 984, 1009, 1038, 1057, 1083, 1113, 1126, 1139, 1160, 1181, 1215, 1242, 1259, 1261, 1290, 1311, 1319, 1349, 1356, 1373, 1381, 1383, 1394, 1398, 1400, 1405, 1411, 1416, 1459, 1476, 1496, 1496, 1501, 1514, 1520, 1533, 1600, 1621, 3027, 3027, 3042, 3046, 3050, 3058, 3073, 3080, 3093, 3097, 3100, 3111, 3115, 3130, 3135, 3760
Zero-point energy: 704.0 kJ/mol
Entropy at 298.15 K (vibrations below 60 cm^-1 counted as 60): 504.4 J/(mol K)
Rotational constants (GHz): 0.611, 0.515, 0.489

32
O=[N+]([O-])[C@H]1CCCCC[C@@]1(CCO)[N+](=O)[O-] C9H16N2O5
C 1.9255 -0.9868 0.4878
H -2.0040 -0.1707 1.1769
H -0.3170 -0.4871 -1.3043
C 2.7406 -0.6105 -0.7467
H -1.0674 1.9844 1.4144
O 0.3518 -2.8043 -1.1547
O -0.1097 -1.7790 2.2957
H -2.7290 0.6024 -1.6673
C 0.7221 1.2148 0.4446
H 1.7940 -2.0643 0.5477
H 1.6001 -1.5317 -2.0042
H -0.1081 3.1496 0.5428
H 3.6149 -1.2663 -0.7806
H 2.5113 -0.6925 1.3630
N 0.1455 -0.6093 2.0579
O 0.1303 0.2923 2.8787
N -0.5471 -2.3412 -0.4512
H 1.4440 1.5329 1.1962
C -2.4299 0.8876 -0.6571
C -0.5006 2.1331 0.4950
C -1.9696 -0.3547 0.1038
H -1.9275 2.9559 -0.8943
O -1.4031 -3.0115 0.0796
O 2.0189 -0.6646 -1.9610
H -2.6718 -1.1643 -0.0739
H 1.1907 1.3477 -0.5314
H 3.1084 0.4101 -0.6621
H -3.3306 1.2516 -0.1611
C 0.5543 -0.2953 0.6173
C -0.5749 -0.8236 -0.3019
H -0.7630 1.8795 -1.6143
C -1.3989 2.0159 -0.7355

NC(=O)c1ccc2coc(C(=O)O)c2c1, C10H7NO4:

Frequencies (harmonic, cm-1): 49, 67, 99, 104, 124, 200, 249, 293, 317, 320, 340, 410, 438, 478, 534, 543, 561, 588, 597, 634, 643, 699, 731, 750, 753, 783, 791, 804, 840, 921, 937, 996, 1017, 1091, 1118, 1156, 1162, 1191, 1218, 1274, 1290, 1329, 1389, 1406, 1438, 1475, 1510, 1584, 1597, 1628, 1690, 1754, 1774, 3199, 3214, 3219, 3284, 3607, 3741, 3778
Zero-point energy: 417.0 kJ/mol
Entropy at 298.15 K (vibrations below 60 cm^-1 counted as 60): 462.3 J/(mol K)
Rotational constants (GHz): 1.126, 0.399, 0.296

22
NC(=O)c1ccc2coc(C(=O)O)c2c1 C10H7NO4
N -2.6786 2.3051 0.0999
O -1.4492 3.4633 -1.4004
H 1.9073 0.3304 -2.8361
C -0.5177 0.4386 0.2824
H -1.1460 0.4759 1.1599
C 1.2447 0.3516 -1.9830
O 1.8688 -2.3027 0.4311
C 0.2869 -2.0585 2.2666
C 0.4761 -0.5716 0.1832
C 1.3554 -0.6226 -0.9483
H -2.9281 1.4013 0.4524
C 2.1782 -1.7021 -0.7328
C -0.6054 1.3493 -0.7342
O 0.9099 -3.1320 2.7814
O -0.6430 -1.5029 2.8046
H 0.1691 2.0819 -2.6062
H 2.9861 -2.1397 -1.2895
H -3.3945 3.0061 0.0416
C 0.8373 -1.6247 0.9959
C -1.6062 2.4642 -0.7233
H 0.4618 -3.3210 3.6152
C 0.2870 1.3098 -1.8606